Electron affinities of radicals (calculated, isolated molecules, 298.15 K, ±1.9 kJ/mol)

radical: anion; electron affinity (kJ/mol)
CC(=C=O)[CH]C(=O)O: CC(=C=O)[CH-]C(=O)O; 157
CC(=C=O)CC([O])=O: CC(=C=O)CC(=O)[O-]; 351
CC(=C=O)C[O]: CC(=C=O)C[O-]; 227